Calculated reaction enthalpies from bond strengths (gas phase, 298.15 K, bond dissociation enthalpies in kJ/mol, ±2 kJ/mol):

COC(=O)CC=NCBr + F -> COC(=O)CF + C=NCBr: ΔH 89 kJ/mol
  broken: C-C in COC(=O)CC=NCBr 366, F-H in F 570
  formed: C-F in COC(=O)CF 436, C-H in C=NCBr 411